# Computed conformers (isolated molecules, atoms numbered as in the SMILES, hydrogens last, from a machine-learned potential, ±0.1 kcal/mol)

## CC/C=C\c1cccc(CN)c1

conformer,shape,energy above the lowest (kcal/mol)
1,C1-C2-C3-C4 -137°; C3-C4-C5-C6 143°; C8-C9-C10-N11 -137°; C9-C10-N11-H25 66°,0.00
2,C1-C2-C3-C4 -111°; C3-C4-C5-C6 -139°; C8-C9-C10-N11 98°; C9-C10-N11-H25 60°,0.03
3,C1-C2-C3-C4 -111°; C3-C4-C5-C6 -139°; C8-C9-C10-N11 -84°; C9-C10-N11-H25 58°,0.05
4,C1-C2-C3-C4 -110°; C3-C4-C5-C6 41°; C8-C9-C10-N11 -47°; C9-C10-N11-H25 -64°,0.20
5,C1-C2-C3-C4 -111°; C3-C4-C5-C6 40°; C8-C9-C10-N11 137°; C9-C10-N11-H25 -64°,0.20

## CC(C)(C)CC(=O)OCBr

conformer,shape,energy above the lowest (kcal/mol)
1,C1-C2-C5-C6 -59°; C2-C5-C6-O7 -81°; C5-C6-O8-C9 -176°; C6-O8-C9-Br10 85°,0.00
2,C1-C2-C5-C6 65°; C2-C5-C6-O7 -78°; C5-C6-O8-C9 179°; C6-O8-C9-Br10 -86°,0.65
3,C1-C2-C5-C6 66°; C2-C5-C6-O7 -76°; C5-C6-O8-C9 -178°; C6-O8-C9-Br10 -177°,2.46
4,C1-C2-C5-C6 -62°; C2-C5-C6-O7 0°; C5-C6-O8-C9 -180°; C6-O8-C9-Br10 179°,2.81
5,C1-C2-C5-C6 -69°; C2-C5-C6-O7 35°; C5-C6-O8-C9 -178°; C6-O8-C9-Br10 -172°,3.05

## S[C@]12CCN[C@]1(/C=N/c1nnc[nH]1)[C@@H](C/N=N/C1CCNCC1)C2

conformer,shape,energy above the lowest (kcal/mol)
1,H25-S1-C2-C3 70°; N5-C6-C7-N8 -22°; C7-N8-C9-N10 -8°; C6-C14-C15-N16 49°; C14-C15-N16-N17 105°; N17 on C18 axial,0.00
2,H25-S1-C2-C3 71°; N5-C6-C7-N8 -24°; C7-N8-C9-N10 -40°; C6-C14-C15-N16 -41°; C14-C15-N16-N17 -123°; hydrogen bond N13-H···N21 1.93 Å,0.54
3,H25-S1-C2-C3 22°; N5-C6-C7-N8 147°; C7-N8-C9-N10 16°; C6-C14-C15-N16 -60°; C14-C15-N16-N17 112°; N17 on C18 equatorial,0.97
4,H25-S1-C2-C3 23°; N5-C6-C7-N8 -18°; C7-N8-C9-N10 -14°; C6-C14-C15-N16 48°; C14-C15-N16-N17 106°; N17 on C18 equatorial,1.50
5,H25-S1-C2-C3 -47°; N5-C6-C7-N8 116°; C7-N8-C9-N10 10°; C6-C14-C15-N16 58°; C14-C15-N16-N17 -150°; N17 on C18 equatorial,2.03

## S[C@]12CCN[C@]1(/C=N\c1nnc[nH]1)[C@@H](C/N=N/C1CCNCC1)C2

conformer,shape,energy above the lowest (kcal/mol)
1,H25-S1-C2-C3 72°; N5-C6-C7-N8 -63°; C7-N8-C9-N10 37°; C6-C14-C15-N16 -64°; C14-C15-N16-N17 -75°; N17 on C18 axial; hydrogen bond N5-H···N10 1.97 Å,0.00
2,H25-S1-C2-C3 -94°; N5-C6-C7-N8 -60°; C7-N8-C9-N10 -7°; C6-C14-C15-N16 170°; C14-C15-N16-N17 -102°; N17 on C18 axial; hydrogen bond N5-H···N10 2.21 Å,1.82
3,H25-S1-C2-C3 17°; N5-C6-C7-N8 -66°; C7-N8-C9-N10 -147°; C6-C14-C15-N16 -71°; C14-C15-N16-N17 -126°; N17 on C18 axial; hydrogen bond N13-H···N5 1.87 Å,2.13
4,H25-S1-C2-C3 -75°; N5-C6-C7-N8 -44°; C7-N8-C9-N10 -54°; C6-C14-C15-N16 67°; C14-C15-N16-N17 151°; N17 on C18 axial,3.83

## S[C@]12CCN[C@@]1(/C=N/c1nnc[nH]1)[C@H](C/N=N/C1CCNCC1)C2

conformer,shape,energy above the lowest (kcal/mol)
1,H25-S1-C2-C3 177°; N5-C6-C7-N8 -174°; C7-N8-C9-N10 26°; C6-C14-C15-N16 65°; C14-C15-N16-N17 -5°; N17 on C18 equatorial,0.00
2,H25-S1-C2-C3 58°; N5-C6-C7-N8 -16°; C7-N8-C9-N10 7°; C6-C14-C15-N16 73°; C14-C15-N16-N17 -8°; N17 on C18 equatorial; hydrogen bond N5-H···N8 2.16 Å,1.30
3,H25-S1-C2-C3 180°; N5-C6-C7-N8 -9°; C7-N8-C9-N10 -13°; C6-C14-C15-N16 -62°; C14-C15-N16-N17 -136°; N17 on C18 equatorial,1.57
4,H25-S1-C2-C3 -44°; N5-C6-C7-N8 -170°; C7-N8-C9-N10 -17°; C6-C14-C15-N16 68°; C14-C15-N16-N17 -139°; N17 on C18 equatorial,2.97
5,H25-S1-C2-C3 36°; N5-C6-C7-N8 -180°; C7-N8-C9-N10 15°; C6-C14-C15-N16 61°; C14-C15-N16-N17 -118°; N17 on C18 equatorial,4.76

## CP(C)C(=O)Cc1ccc(C#N)cc1

conformer,shape,energy above the lowest (kcal/mol)
1,C1-P2-C4-O5 -131°; P2-C4-C6-C7 -99°; C4-C6-C7-C8 -51°,0.00
2,C1-P2-C4-O5 -16°; P2-C4-C6-C7 89°; C4-C6-C7-C8 66°,0.55
3,C1-P2-C4-O5 -122°; P2-C4-C6-C7 86°; C4-C6-C7-C8 66°,0.58
4,C1-P2-C4-O5 131°; P2-C4-C6-C7 -69°; C4-C6-C7-C8 -60°,0.68